# Computed conformers of CC(=O)[C@@H](OCN(C)[C@@H]1[C@@H]2CCC[C@@H]21)c1noc2cncc(C)c12 (isolated molecules, atoms numbered as in the SMILES, hydrogens last, machine-learned potential, ±0.4 kJ/mol)

conformer: shape | energy above the lowest (kJ/mol)
1: C1-C2-C4-O5 36°; C2-C4-O5-C6 -158°; C4-O5-C6-N7 -168°; O5-C6-N7-C8 66°; C6-N7-C9-C10 -77° | 0.00
2: C1-C2-C4-O5 40°; C2-C4-O5-C6 -155°; C4-O5-C6-N7 75°; O5-C6-N7-C8 68°; C6-N7-C9-C10 155° | 5.04
3: C1-C2-C4-O5 -31°; C2-C4-O5-C6 -170°; C4-O5-C6-N7 105°; O5-C6-N7-C8 66°; C6-N7-C9-C10 -77° | 13.38
4: C1-C2-C4-O5 -27°; C2-C4-O5-C6 -168°; C4-O5-C6-N7 -168°; O5-C6-N7-C8 75°; C6-N7-C9-C10 150° | 15.74
5: C1-C2-C4-O5 -174°; C2-C4-O5-C6 -160°; C4-O5-C6-N7 -164°; O5-C6-N7-C8 81°; C6-N7-C9-C10 147° | 17.23